## Conformers, computed (gas phase, atoms numbered as in the SMILES, hydrogens last, from a machine-learned potential, ±0.1 kcal/mol)

### COC(=O)[C@@H]1CC[C@](N)(C(C)(F)F)C1

| conformer | shape | energy above the lowest (kcal/mol) |
| --- | --- | --- |
| 1 | C1-O2-C3-O4 -1°; O2-C3-C5-C6 -83°; C7-C8-N9-H23 -69°; C7-C8-C10-C11 -53° | 0.00 |
| 2 | C1-O2-C3-O4 1°; O2-C3-C5-C6 -166°; C7-C8-N9-H23 -59°; C7-C8-C10-C11 62° | 1.32 |
| 3 | C1-O2-C3-O4 0°; O2-C3-C5-C6 -178°; C7-C8-N9-H23 172°; C7-C8-C10-C11 -176° | 1.58 |
| 4 | C1-O2-C3-O4 -1°; O2-C3-C5-C6 -80°; C7-C8-N9-H23 179°; C7-C8-C10-C11 61° | 1.60 |

### COC(=O)[C@@H]1CC[C@@H](N)[C@@H](NC(=O)N[C@]23CCCC[C@H]2CCC3)O1

| conformer | shape | energy above the lowest (kcal/mol) |
| --- | --- | --- |
| 1 | C1-O2-C3-O4 2°; O2-C3-C5-C6 155°; C7-C8-N9-H34 -175°; C8-C10-N11-C12 -107°; C10-N11-C12-O13 17°; C3 on C5 axial; N9 on C8 axial; N11 on C10 equatorial; N14 on C15 axial; C23 on C15 equatorial; C21 on C20 axial | 0.00 |
| 2 | C1-O2-C3-O4 3°; O2-C3-C5-C6 -170°; C7-C8-N9-H34 58°; C8-C10-N11-C12 -100°; C10-N11-C12-O13 17°; C3 on C5 equatorial; N9 on C8 equatorial; N11 on C10 axial; N14 on C15 equatorial; C23 on C15 axial; C21 on C20 equatorial | 1.53 |
| 3 | C1-O2-C3-O4 3°; O2-C3-C5-C6 -161°; C7-C8-N9-H34 71°; C8-C10-N11-C12 -137°; C10-N11-C12-O13 24°; C3 on C5 equatorial; N9 on C8 equatorial; N11 on C10 axial; N14 on C15 equatorial; C23 on C15 axial; C21 on C20 equatorial | 1.55 |
| 4 | C1-O2-C3-O4 -1°; O2-C3-C5-C6 -71°; C7-C8-N9-H34 60°; C8-C10-N11-C12 -102°; C10-N11-C12-O13 20°; C3 on C5 equatorial; N9 on C8 equatorial; N11 on C10 axial; N14 on C15 equatorial; C23 on C15 axial; C21 on C20 equatorial | 1.61 |
| 5 | C1-O2-C3-O4 0°; O2-C3-C5-C6 -62°; C7-C8-N9-H34 73°; C8-C10-N11-C12 -168°; C10-N11-C12-O13 166°; hydrogen bond N14-H···O24 2.07 Å | 1.83 |

### COC(=O)[C@@H]1CC[C@@H](N)[C@@H]2C[C@](F)(OC3CCCC3)[C@@H]21

| conformer | shape | energy above the lowest (kcal/mol) |
| --- | --- | --- |
| 1 | C1-O2-C3-O4 4°; O2-C3-C5-C6 174°; C7-C8-N9-H30 -178°; C11-C12-O14-C15 72°; C12-O14-C15-C16 -149° | 0.00 |
| 2 | C1-O2-C3-O4 -3°; O2-C3-C5-C6 -5°; C7-C8-N9-H30 59°; C11-C12-O14-C15 71°; C12-O14-C15-C16 -148° | 1.12 |
| 3 | C1-O2-C3-O4 4°; O2-C3-C5-C6 172°; C7-C8-N9-H30 -64°; C11-C12-O14-C15 71°; C12-O14-C15-C16 -141° | 1.23 |
| 4 | C1-O2-C3-O4 -2°; O2-C3-C5-C6 -9°; C7-C8-N9-H30 59°; C11-C12-O14-C15 89°; C12-O14-C15-C16 -66° | 2.65 |
| 5 | C1-O2-C3-O4 -2°; O2-C3-C5-C6 -4°; C7-C8-N9-H30 -179°; C11-C12-O14-C15 51°; C12-O14-C15-C16 171° | 2.70 |

### COC(=O)[C@@H]1CC[C@@H](N)[C@@H]2C[C@](F)(OC3CCCC3)[C@H]21

| conformer | shape | energy above the lowest (kcal/mol) |
| --- | --- | --- |
| 1 | C1-O2-C3-O4 1°; O2-C3-C5-C6 -123°; C7-C8-N9-H30 63°; C11-C12-O14-C15 -173°; C12-O14-C15-C16 -120°; C3 on C5 equatorial; N9 on C8 equatorial; C11 on C10 equatorial; C12 on C20 equatorial | 0.00 |
| 2 | C1-O2-C3-O4 0°; O2-C3-C5-C6 73°; C7-C8-N9-H30 63°; C11-C12-O14-C15 -174°; C12-O14-C15-C16 -111°; C3 on C5 equatorial; N9 on C8 equatorial; C11 on C10 equatorial; C12 on C20 equatorial | 0.57 |

### COC(=O)[C@@H]1CC[C@H](N)NC1

| conformer | shape | energy above the lowest (kcal/mol) |
| --- | --- | --- |
| 1 | C1-O2-C3-O4 0°; O2-C3-C5-C6 -59°; C7-C8-N9-H21 56°; C3 on C5 equatorial; N9 on C8 axial | 0.00 |
| 2 | C1-O2-C3-O4 0°; O2-C3-C5-C6 58°; C7-C8-N9-H21 177°; C3 on C5 equatorial; N9 on C8 axial | 0.54 |
| 3 | C1-O2-C3-O4 1°; O2-C3-C5-C6 -171°; C7-C8-N9-H21 -57° | 3.08 |
| 4 | C1-O2-C3-O4 -1°; O2-C3-C5-C6 -77°; C7-C8-N9-H21 62° | 3.70 |
| 5 | C1-O2-C3-O4 1°; O2-C3-C5-C6 -145°; C7-C8-N9-H21 62° | 3.97 |

### COC(=O)[C@@H]1CC[C@@H](/N=C\c2ccccc2)[C@@H]2C[C@H](C(C)C)[C@@H]21

| conformer | shape | energy above the lowest (kcal/mol) |
| --- | --- | --- |
| 1 | C1-O2-C3-O4 0°; O2-C3-C5-C6 -170°; C7-C8-N9-C10 -130°; N9-C10-C11-C12 -44°; C18-C19-C20-C21 51° | 0.00 |
| 2 | C1-O2-C3-O4 1°; O2-C3-C5-C6 -117°; C7-C8-N9-C10 -138°; N9-C10-C11-C12 144°; C18-C19-C20-C21 -171° | 0.77 |
| 3 | C1-O2-C3-O4 0°; O2-C3-C5-C6 -170°; C7-C8-N9-C10 -138°; N9-C10-C11-C12 80°; C18-C19-C20-C21 173° | 1.05 |
| 4 | C1-O2-C3-O4 0°; O2-C3-C5-C6 173°; C7-C8-N9-C10 -113°; N9-C10-C11-C12 -135°; C18-C19-C20-C21 177° | 2.43 |